Calculated enthalpies of homolysis of ethanolamine (NCCO) (gas phase, 298.15 K, machine-learned potential, ±0.4 kcal/mol):

bond: radicals formed, enthalpy of homolysis (kcal/mol)
O-H: NCC[O] + hydrogen atom ([H]), 106.6
N-H: [NH]CCO + hydrogen atom ([H]), 100.3
C-O: [CH2]CN + hydroxyl radical ([OH]), 96.7
C-H: NC[CH]O + hydrogen atom ([H]), 93.8
C-H: N[CH]CO + hydrogen atom ([H]), 93.5
C-N: amino radical ([NH2]) + [CH2]CO, 88.1
C-C: [CH2]N + [CH2]O, 81.7